Calculated proton affinities (isolated molecules, 298.15 K, ±0.5 kcal/mol)

O=C(O)c1ccc(F)nc1:

ion formed             atom  proton affinity (kcal/mol)
O=C(O)c1ccc(F)[nH+]c1  N     206.9
OC(=[OH+])c1ccc(F)nc1  O     188.3

CC(=O)C=CCC1CC1:

ion formed           atom  proton affinity (kcal/mol)
CC(=[OH+])C=CCC1CC1  O     207.5